**Vibrations, calculated (gas phase, harmonic)**

**C#C[C@@H]1CCC[C@H](S)N1, C7H11NS**

Harmonic vibrations (cm^-1): 101, 122, 139, 232, 255, 271, 310, 357, 401, 446, 511, 523, 543, 646, 667, 760, 800, 846, 870, 889, 921, 958, 975, 1050, 1076, 1124, 1146, 1155, 1165, 1218, 1261, 1295, 1320, 1330, 1369, 1379, 1386, 1392, 1471, 1490, 1491, 1502, 2178, 2706, 3017, 3024, 3027, 3037, 3043, 3086, 3089, 3095, 3464, 3492
Zero-point energy: 105.0 kcal/mol
Entropy at 298.15 K (vibrations below 60 cm^-1 counted as 60): 392.3 J/(mol K)
Rotational constants (GHz): 2.263, 0.902, 0.677

**C=CCCC(=O)O[C@@H](C=C)c1ccc(C)cc1, C15H18O2**

Harmonic vibrations (cm^-1): 19, 28, 46, 51, 72, 81, 90, 96, 112, 148, 194, 206, 253, 279, 315, 341, 361, 378, 413, 424, 440, 501, 557, 580, 618, 649, 655, 661, 720, 736, 795, 836, 857, 859, 864, 904, 935, 946, 947, 970, 982, 990, 995, 1008, 1015, 1020, 1029, 1041, 1043, 1064, 1106, 1131, 1132, 1203, 1214, 1226, 1243, 1246, 1281, 1289, 1320, 1324, 1334, 1352, 1358, 1370, 1386, 1417, 1445, 1454, 1458, 1480, 1495, 1496, 1502, 1554, 1624, 1663, 1694, 1696, 1794, 3039, 3045, 3065, 3077, 3099, 3106, 3128, 3130, 3137, 3146, 3157, 3169, 3170, 3172, 3187, 3196, 3232, 3255
Zero-point energy: 184.3 kcal/mol
Entropy at 298.15 K (vibrations below 60 cm^-1 counted as 60): 567.4 J/(mol K)
Rotational constants (GHz): 0.599, 0.389, 0.290

**C#C[C@@H](C=C)C[C@H](C=C)COC, C11H16O**

Harmonic vibrations (cm^-1): 38, 50, 65, 83, 96, 106, 142, 175, 199, 223, 238, 296, 298, 355, 368, 402, 420, 528, 615, 628, 644, 650, 662, 724, 807, 861, 937, 941, 945, 961, 975, 1002, 1018, 1027, 1044, 1087, 1126, 1141, 1169, 1182, 1197, 1201, 1242, 1272, 1280, 1314, 1319, 1326, 1360, 1369, 1392, 1416, 1448, 1465, 1481, 1486, 1499, 1514, 1534, 1692, 1692, 2170, 2980, 2994, 3017, 3026, 3047, 3050, 3050, 3100, 3139, 3139, 3148, 3154, 3159, 3232, 3245, 3461
Zero-point energy: 151.3 kcal/mol
Entropy at 298.15 K (vibrations below 60 cm^-1 counted as 60): 499.0 J/(mol K)
Rotational constants (GHz): 1.079, 0.573, 0.479

**Cc1nc(SCC=O)cnc1NO, C7H9N3O2S**

Harmonic vibrations (cm^-1): 23, 57, 81, 135, 142, 157, 160, 202, 218, 239, 307, 341, 385, 387, 402, 476, 487, 551, 572, 594, 648, 692, 707, 785, 817, 876, 916, 957, 999, 1006, 1048, 1049, 1058, 1171, 1199, 1222, 1234, 1247, 1346, 1387, 1402, 1406, 1422, 1434, 1458, 1488, 1494, 1554, 1602, 1614, 1783, 2946, 3030, 3059, 3094, 3135, 3155, 3194, 3531, 3597
Zero-point energy: 102.5 kcal/mol
Entropy at 298.15 K (vibrations below 60 cm^-1 counted as 60): 477.5 J/(mol K)
Rotational constants (GHz): 1.352, 0.428, 0.332

**CCC(=O)NCP(C)C, C6H14NOP**

Harmonic vibrations (cm^-1): 24, 52, 73, 83, 175, 200, 216, 218, 232, 252, 270, 324, 357, 437, 486, 606, 660, 694, 720, 732, 763, 807, 829, 878, 916, 965, 972, 1016, 1066, 1106, 1123, 1229, 1278, 1295, 1313, 1317, 1334, 1390, 1415, 1443, 1459, 1471, 1476, 1478, 1483, 1504, 1514, 1548, 1742, 3022, 3033, 3043, 3048, 3054, 3086, 3108, 3118, 3122, 3123, 3125, 3139, 3146, 3664
Zero-point energy: 124.1 kcal/mol
Entropy at 298.15 K (vibrations below 60 cm^-1 counted as 60): 454.5 J/(mol K)
Rotational constants (GHz): 2.415, 0.713, 0.708

**CC(=O)O[C@H]1CC[C@@H](O)CC1, C8H14O3**

Harmonic vibrations (cm^-1): 46, 67, 78, 101, 161, 209, 263, 277, 314, 349, 392, 396, 458, 498, 521, 612, 657, 702, 792, 834, 857, 909, 934, 954, 984, 1002, 1028, 1054, 1072, 1085, 1089, 1114, 1140, 1168, 1224, 1253, 1269, 1289, 1302, 1340, 1346, 1374, 1388, 1398, 1404, 1407, 1422, 1439, 1480, 1481, 1488, 1492, 1493, 1511, 1791, 3009, 3028, 3043, 3050, 3055, 3060, 3066, 3072, 3098, 3109, 3113, 3141, 3181, 3839
Zero-point energy: 136.6 kcal/mol
Entropy at 298.15 K (vibrations below 60 cm^-1 counted as 60): 439.2 J/(mol K)
Rotational constants (GHz): 2.611, 0.577, 0.545